Calculated forces (±0.009 eV/Å), one bond to hydrogen stretched or pressed. Atoms in the order of the SMILES, hydrogens last

molecule,bond,relaxed length (Å),length (Å),"force on H, away from its neighbour (eV/Å)",energy above the relaxed shape (eV)
COc1ccc(/C=C\N(C)CC(C)=O)cc1,C11–H27,1.103,1.213,-2.416,0.150